Distorted molecules: calculated forces (eV/Å, ±0.009) and positions (Å); atoms in the order of the SMILES, hydrogens last

## CC[C@@H](Br)c1ccc(OC)cc1

Energy above the relaxed shape: 1.60 eV

C1: force (0.18, 8.70, -1.35); at (-1.41, -1.56, -2.45)
C2: force (-1.19, -5.46, -1.45); at (0.08, -1.23, -2.66)
C3: force (1.85, 4.19, -1.28); at (0.77, -1.69, -1.40)
Br4: force (-0.56, -0.14, 0.33); at (2.79, -1.60, -1.89)
C5: force (-0.12, -6.07, 1.43); at (0.54, -0.67, -0.30)
C6: force (0.26, 4.33, -1.75); at (0.23, -1.30, 0.97)
C7: force (0.02, -0.38, 0.85); at (-0.05, -0.51, 2.04)
C8: force (-0.66, 1.22, 1.07); at (0.01, 0.87, 1.88)
O9: force (0.56, 0.33, -0.19); at (-0.28, 1.57, 3.03)
C10: force (-0.17, -1.28, -0.26); at (-0.20, 3.02, 3.00)
C11: force (0.65, 1.92, 1.08); at (0.28, 1.44, 0.65)
C12: force (-0.03, 2.49, -0.73); at (0.60, 0.64, -0.42)
H13: force (-1.19, -6.48, 1.66); at (-1.65, -2.43, -2.18)
H14: force (0.31, -0.46, -0.02); at (-1.82, -0.86, -1.68)
H15: force (0.41, -0.56, -0.13); at (-2.02, -1.22, -3.30)
H16: force (0.28, 1.96, 1.20); at (0.32, -2.02, -3.49)
H17: force (0.35, 1.26, -0.32); at (0.26, -0.25, -2.97)
H18: force (-0.49, -1.58, 0.74); at (0.68, -2.70, -1.21)
H19: force (-0.02, -3.76, 0.19); at (0.21, -2.29, 1.05)
H20: force (-0.01, 0.27, -0.38); at (-0.25, -0.93, 3.03)
H21: force (-0.26, 0.60, -0.07); at (-0.95, 3.34, 2.30)
H22: force (-0.02, -0.09, -0.26); at (-0.41, 3.35, 4.02)
H23: force (0.13, -0.06, 0.07); at (0.78, 3.36, 2.68)
H24: force (-0.42, -1.02, -0.06); at (0.45, 2.54, 0.59)
H25: force (0.11, 0.05, -0.35); at (0.88, 1.11, -1.34)

## CP(C)/C=C/Cl

Energy above the relaxed shape: 5.32 eV

C1: force (3.39, 3.46, -2.30); at (1.18, -1.01, -1.02)
P2: force (-3.19, -2.30, -1.12); at (-0.39, -0.42, -0.52)
C3: force (-7.81, 3.43, -3.41); at (-0.48, -1.61, 0.99)
C4: force (-7.24, 2.80, -6.55); at (-0.06, 1.17, 0.15)
C5: force (18.95, -0.27, 12.60); at (-0.94, 2.21, -0.48)
Cl6: force (-0.77, -2.28, -1.91); at (-0.61, 3.92, 0.55)
H7: force (-0.82, -1.40, 2.37); at (1.57, -0.31, -1.96)
H8: force (-0.19, -0.79, 0.58); at (1.29, -1.97, -1.47)
H9: force (0.29, -1.03, -1.04); at (1.82, -0.72, -0.14)
H10: force (1.89, -0.99, 0.00); at (-1.51, -1.16, 1.37)
H11: force (0.79, -2.10, -0.21); at (-0.78, -2.53, 0.64)
H12: force (4.96, 0.87, 4.05); at (0.21, -1.17, 1.49)
H13: force (3.74, 1.63, 4.00); at (0.59, 1.21, 0.88)
H14: force (-14.00, -1.03, -7.07); at (-1.72, 2.15, -0.83)